Deprotonation enthalpies of C#Cc1cc(S)[nH]n1, calculated (isolated molecules, 298.15 K, ±1.9 kJ/mol)

ion formed           atom  deprotonation enthalpy (kJ/mol)
C#Cc1cc([S-])[nH]n1  S     1368
C#Cc1cc(S)[n-]n1     N     1418
[C-]#Cc1cc(S)[nH]n1  C     1552